Bond dissociation enthalpies (calculated, gas phase, 298.15 K, machine-learned potential, ±0.02 eV)

Fc1cnc(Cl)cn1:

{"bond": "C-F", "radicals_formed": "[F] (fluorine atom) + Clc1cn[c]cn1", "bond_dissociation_enthalpy_ev": 5.429}
{"bond": "C-H", "radicals_formed": "Fc1cnc(Cl)[c]n1 + [H] (hydrogen atom)", "bond_dissociation_enthalpy_ev": 4.774}
{"bond": "C-H", "radicals_formed": "Fc1[c]nc(Cl)cn1 + [H] (hydrogen atom)", "bond_dissociation_enthalpy_ev": 4.743}
{"bond": "C-Cl", "radicals_formed": "Fc1cn[c]cn1 + [Cl] (chlorine atom)", "bond_dissociation_enthalpy_ev": 4.036}

Fc1cnc(F)cn1:

{"bond": "C-F", "radicals_formed": "[F] (fluorine atom) + Fc1cn[c]cn1", "bond_dissociation_enthalpy_ev": 5.435}
{"bond": "C-H", "radicals_formed": "Fc1[c]nc(F)cn1 + [H] (hydrogen atom)", "bond_dissociation_enthalpy_ev": 4.768}

Fc1cnc(S)cn1:

{"bond": "C-F", "radicals_formed": "[F] (fluorine atom) + Sc1cn[c]cn1", "bond_dissociation_enthalpy_ev": 5.423}
{"bond": "C-H", "radicals_formed": "Fc1[c]nc(S)cn1 + [H] (hydrogen atom)", "bond_dissociation_enthalpy_ev": 4.725}
{"bond": "C-H", "radicals_formed": "Fc1cnc(S)[c]n1 + [H] (hydrogen atom)", "bond_dissociation_enthalpy_ev": 4.718}
{"bond": "C-S", "radicals_formed": "Fc1cn[c]cn1 + [SH] (sulfanyl radical)", "bond_dissociation_enthalpy_ev": 3.709}
{"bond": "S-H", "radicals_formed": "Fc1cnc([S])cn1 + [H] (hydrogen atom)", "bond_dissociation_enthalpy_ev": 3.672}

N#Cc1cnc(Br)cn1:

{"bond": "C-C", "radicals_formed": "[C]#N + Brc1cn[c]cn1", "bond_dissociation_enthalpy_ev": 5.430}
{"bond": "C-H", "radicals_formed": "N#Cc1[c]nc(Br)cn1 + [H] (hydrogen atom)", "bond_dissociation_enthalpy_ev": 4.758}
{"bond": "C-H", "radicals_formed": "N#Cc1cnc(Br)[c]n1 + [H] (hydrogen atom)", "bond_dissociation_enthalpy_ev": 4.752}
{"bond": "C-Br", "radicals_formed": "N#Cc1cn[c]cn1 + [Br] (bromine atom)", "bond_dissociation_enthalpy_ev": 3.345}